Calculated positions (pm), a relaxed molecule. Atoms in the order of the SMILES, hydrogens last

CC(=O)[C@H](CCO)C(=O)O

atom x y z
C1 117.5 116.6 -157.4
C2 4.7 20.0 -136.4
O3 -18.2 -66.8 -218.9
C4 -83.1 41.3 -13.9
C5 -4.1 62.3 116.1
C6 63.9 -64.1 163.7
O7 155.1 -104.6 62.0
C8 -195.3 -60.5 11.4
O9 -262.4 -52.0 110.9
O10 -215.3 -155.4 -79.0
H11 200.7 86.6 -93.9
H12 88.4 217.8 -129.8
H13 148.4 113.1 -261.4
H14 -135.2 135.6 -34.7
H15 -74.1 95.3 192.7
H16 70.2 140.8 102.3
H17 -10.6 -141.8 181.9
H18 116.8 -44.6 257.2
H19 180.9 -195.6 77.7
H20 -148.2 -144.2 -150.1

Bonds of each atom but hydrogen, with their lengths:
C1: C2 150.0, H11 108.9, H12 108.9, H13 108.5
C2: C1 150.0, O3 121.9, C4 152.2
O3: C2 121.9
C4: C2 152.2, C5 153.6, C8 153.6, H14 109.7
C5: C4 153.6, C6 151.2, H15 108.9, H16 109.0
C6: C5 151.2, O7 142.5, H17 109.2, H18 109.2
O7: C6 142.5, H19 95.9
C8: C4 153.6, O9 120.3, O10 132.6
O9: C8 120.3
O10: C8 132.6, H20 98.4

Double bonds: C2=O3, C8=O9

C4 [C@H]: H14, C5, C8 anticlockwise seen from C2